Bonds broken and formed (computed, gas phase, 298.15 K, bond dissociation enthalpies in kJ/mol, from a machine-learned potential, ±2 kJ/mol)

O=[N+]([O-])c1csc(C2CC2)n1 + hydrogen chloride (Cl) → chlorocyclopropane (ClC1CC1) + O=[N+]([O-])c1cscn1
Broken: C-C in O=[N+]([O-])c1csc(C2CC2)n1 491, Cl-H in hydrogen chloride (Cl) 431
Formed: C-Cl in chlorocyclopropane (ClC1CC1) 384, C-H in O=[N+]([O-])c1cscn1 472
ΔH = 922 - 856 = 66 kJ/mol

O=[N+]([O-])c1csc(CO)n1 + hydrogen peroxide (OO) → water (O) + O=[N+]([O-])c1csc(C(O)O)n1
Broken: H-C in O=[N+]([O-])c1csc(CO)n1 330, O-O in hydrogen peroxide (OO) 210
Formed: H-O in water (O) 496, C-O in O=[N+]([O-])c1csc(C(O)O)n1 341
ΔH = 540 - 837 = -297 kJ/mol

O=[N+]([O-])c1csc([N+](=O)[O-])n1 + hydrogen chloride (Cl) → O=[N+]([O-])c1nc(Cl)cs1 + O=[NH+][O-]
Broken: C-N in O=[N+]([O-])c1csc([N+](=O)[O-])n1 289, Cl-H in hydrogen chloride (Cl) 431
Formed: C-Cl in O=[N+]([O-])c1nc(Cl)cs1 404, N-H in O=[NH+][O-] 294
ΔH = 720 - 698 = 22 kJ/mol

O=[N+]([O-])c1nc(Br)cs1 + chloromethane (CCl) → nitromethane (C[N+](=O)[O-]) + Clc1nc(Br)cs1
Broken: N-C in O=[N+]([O-])c1nc(Br)cs1 272, C-Cl in chloromethane (CCl) 350
Formed: N-C in nitromethane (C[N+](=O)[O-]) 253, C-Cl in Clc1nc(Br)cs1 391
ΔH = 622 - 644 = -22 kJ/mol

O=[N+]([O-])c1nc(CO)cs1 + chlorine (ClCl) → hydrogen chloride (Cl) + O=[N+]([O-])c1nc(C(O)Cl)cs1
Broken: H-C in O=[N+]([O-])c1nc(CO)cs1 345, Cl-Cl in chlorine (ClCl) 242
Formed: H-Cl in hydrogen chloride (Cl) 431, C-Cl in O=[N+]([O-])c1nc(C(O)Cl)cs1 288
ΔH = 587 - 719 = -132 kJ/mol

O=[N+]([O-])c1nccs1 + hydrogen sulfide (S) → O=[N+]([O-])c1ncc(S)s1 + hydrogen ([H][H])
Broken: C-H in O=[N+]([O-])c1nccs1 496, S-H in hydrogen sulfide (S) 380
Formed: C-S in O=[N+]([O-])c1ncc(S)s1 384, H-H in hydrogen ([H][H]) 435
ΔH = 876 - 819 = 57 kJ/mol

OCc1csc(Cl)n1 + chlorine (ClCl) → Clc1csc(Cl)n1 + OCCl
Broken: C-C in OCc1csc(Cl)n1 432, Cl-Cl in chlorine (ClCl) 242
Formed: C-Cl in Clc1csc(Cl)n1 404, C-Cl in OCCl 348
ΔH = 674 - 752 = -78 kJ/mol